## Reaction thermochemistry (computed, isolated molecules, 298.15 K, machine-learned potential, ±0.03 eV)

reaction: type; reaction enthalpy (eV)
COc1[nH]ncc1SC + ClCl → CSc1cn[nH]c1OCCl + Cl: chlorination of a saturated carbon; -1.324
COc1c(B(O)O)cc(OC(F)(F)F)cc1S(C)(=O)=O + O[N+](=O)[O-] → COc1c(S(C)(=O)=O)cc(OC(F)(F)F)c([N+](=O)[O-])c1B(O)O + O: nitration of the aromatic ring with nitric acid; -0.919
COc1c(Br)ccc2cncnc12 + ClCl → ClCOc1c(Br)ccc2cncnc12 + Cl: chlorination of a saturated carbon; -1.365